Calculated torsional profiles (isolated molecules, the rest relaxed at each angle, atoms numbered as in the SMILES, hydrogens last, ±0.1 kcal/mol)

N#CCN1C=CNC=C1:

C2-C3-N4-C5 angle (degrees): energy (kcal/mol)
-120: 3.5
-60: 0.0
0: 5.0
60: 0.0
120: 3.5
180: 1.3

c1csc([C@@H]2CN2)c1:

S3-C4-C5-C6 angle (degrees): energy (kcal/mol)
-120: 1.0
-60: 0.9
0: 0.1
60: 0.8
120: 1.1
180: 0.6